# Cube of single atoms of N, N18, computed

Start (Å):
N 1.49 0.04 0.06
N 2.98 0.00 -0.04
N 3.18 1.37 -0.00
N 3.22 2.80 -0.03
N 2.02 3.14 0.03
N 0.44 3.17 -0.06
N -0.03 2.14 -0.09
N 0.03 -0.01 2.26
N 2.12 0.03 3.28
N 3.24 0.53 3.20
N 3.06 1.97 3.17
N 2.86 3.21 3.18
N 1.41 3.23 3.09
N 0.03 3.01 3.25
N -0.02 1.46 3.05
N 3.17 -0.04 1.49
N 3.20 3.08 1.54
N -0.01 3.18 1.64

Relaxed: 2 N3 and 6 N2
Energy released: 1171 kcal/mol, ±2%

Relaxed positions (Å):
N (2.39, 0.36, 1.12); N (4.97, 0.20, -2.27); N (4.98, 0.34, -1.19); N (3.04, 3.05, -0.83); N (2.55, 3.75, 0.35); N (-0.63, 2.65, -0.67); N (-0.02, 1.75, -0.83); N (-0.63, 0.20, 2.77); N (2.16, -0.53, 4.83); N (3.09, -0.96, 4.45); N (3.58, 2.55, 4.24); N (2.96, 3.25, 3.66); N (-0.25, 4.77, 2.54); N (-0.25, 4.09, 3.82); N (-1.51, 0.64, 3.26); N (2.27, -0.71, 0.88); N (3.70, 3.33, 0.42); N (-0.06, 3.56, 2.46)


# Heart of single atoms of S and Zn, Zn10S10

Start (Å):
S 0.06 2.25 -0.01
Zn 1.09 3.98 -0.01
S 2.65 5.15 0.14
Zn 4.81 4.87 0.01
S 6.31 3.58 0.08
Zn 6.93 1.58 -0.08
S 6.30 -0.36 0.08
Zn 4.94 -1.96 -0.06
S 3.44 -3.34 -0.02
Zn 1.78 -4.88 0.13
S 0.51 -6.42 0.00
Zn -1.79 -4.87 -0.02
S -3.32 -3.40 -0.04
Zn -4.97 -1.83 0.04
S -6.23 -0.36 -0.02
Zn -6.91 1.59 -0.03
S -6.29 3.68 -0.07
Zn -4.74 5.01 -0.06
S -2.69 5.07 -0.05
Zn -0.96 4.00 -0.05

Relaxed: Zn10S10
Energy released: 12.4 eV, ±2%


# Ladder of single atoms of Al and O, Al4O12

Start (Å):
O (0.01, -0.08, -0.03); O (-0.06, 1.80, 0.00); Al (0.01, 5.51, -0.00); Al (0.01, 7.42, 0.01); O (0.02, 9.31, 0.02); Al (0.02, 11.19, 0.07); O (3.81, -0.08, -0.08); O (3.87, 1.85, -0.06); O (3.94, 3.66, -0.03); O (3.86, 5.53, -0.06); O (3.90, 7.39, -0.12); O (3.85, 9.45, 0.12); Al (4.04, 11.20, -0.01); O (2.08, 2.07, -0.07); O (1.85, 5.85, -0.04); O (1.97, 9.43, -0.02)

Relaxed: Al3O5, AlO2, 2 O2 (oxygen) and O
Energy released: 27.2 eV, ±2%

Relaxed positions (Å):
O (-2.42, 1.11, 0.55); O (-2.82, 2.25, 0.60); Al (1.09, 4.35, -0.14); Al (0.17, 7.56, -0.23); O (1.27, 8.80, 0.06); Al (2.40, 10.04, 0.29); O (1.87, -0.55, -0.51); O (1.61, 2.22, -0.10); O (2.46, 3.37, -0.48); O (4.04, 5.91, -0.07); O (4.42, 7.05, -0.16); O (6.26, 9.50, 0.47); Al (5.92, 11.37, 0.15); O (0.31, 2.87, 0.25); O (0.67, 5.95, -0.17); O (5.92, 9.70, -0.82)

Heated to 2200 K, 1.5 ps at each temperature: Al3O7, 2 O2 and AlO


# Pair of linked rings of single atoms of C and O, C12O12

Start (Å):
C (2.53, 0.00, -0.02); O (2.00, 1.34, -0.08); C (1.12, 2.05, -0.01); C (-0.00, 2.35, -0.04); C (-1.31, 2.18, -0.14); O (-1.98, 1.23, 0.07); C (-2.37, 0.06, -0.01); C (-2.03, -1.07, -0.08); O (-1.25, -2.20, 0.03); C (-0.04, -2.44, 0.01); O (1.14, -2.01, 0.02); C (2.12, -1.17, -0.04); C (4.99, 0.00, -0.07); O (4.47, 0.03, 1.13); C (3.57, 0.02, 2.02); O (2.51, 0.00, 2.44); O (1.19, -0.10, 2.14); C (0.39, 0.04, 1.25); O (0.16, -0.03, 0.06); O (0.40, 0.00, -1.19); O (1.24, -0.10, -2.23); O (2.63, 0.03, -2.46); O (3.67, 0.04, -2.00); C (4.50, 0.07, -1.19)

Relaxed: C5O3, C3O3, C3O, CO2 (carbon dioxide) and O3
Energy released: 3874 kJ/mol, ±2%

Heated to 2200 K, 1.5 ps at each temperature: 2 C3O, CO2, O3 and 5 CO (carbon monoxide)


# Tree of single atoms of S, S12

Start (Å):
S -0.01 -0.10 0.04
S 0.03 2.06 -0.01
S -0.09 4.22 0.01
S -0.05 6.35 0.02
S -0.01 8.50 0.10
S 0.05 10.37 -0.03
S -4.50 4.43 0.00
S -2.22 3.76 0.03
S 2.16 3.75 -0.05
S 4.49 4.58 0.07
S -3.01 8.21 0.08
S 3.10 8.25 0.06

Relaxed: S6 and 2 S3
Energy released: 1354 kJ/mol, ±2%

Heated to 2200 K, 1.5 ps at each temperature: S5, S3 and 2 S2


# Wheel of single atoms of H, O and Si, Si9H8O9

Start (Å):
Si 3.73 0.04 -0.05
O 3.32 1.33 0.02
Si 2.01 3.35 -0.00
O 0.66 3.55 0.02
H -0.66 3.52 0.02
Si -1.81 3.28 -0.10
O -2.77 2.22 0.05
H -3.43 1.17 -0.09
Si -3.67 0.06 0.08
O -3.33 -1.31 0.04
H -2.89 -2.30 0.00
Si -1.84 -3.27 -0.12
O -0.71 -3.42 0.10
H 0.67 -3.43 -0.05
Si 1.83 -3.26 0.03
O 2.92 -2.41 -0.04
H 3.36 -1.12 -0.10
Si -2.41 0.01 0.03
O -1.13 0.09 0.09
H -0.04 0.07 -0.01
Si 1.23 -0.00 -0.04
O 2.40 0.02 -0.01
H -0.08 -2.50 -0.00
Si -0.07 -1.24 -0.01
O 0.09 1.27 -0.06
H -0.02 2.50 0.01

Relaxed: Si9H8O9
Energy released: 113.1 eV, ±2%

Relaxed positions (Å):
Si (2.13, 0.07, -2.47); O (3.21, 0.74, -1.45); Si (4.29, 1.42, -0.39); O (3.38, 2.49, 0.42); H (-0.54, 4.01, 1.25); Si (-0.71, 3.14, 0.06); O (-2.04, 2.20, 0.22); H (-3.07, -1.28, -2.27); Si (-3.59, -0.33, -1.25); O (-4.59, -1.13, -0.19); H (-5.19, -1.79, -0.54); Si (0.05, -2.64, 2.03); O (0.41, -3.13, 0.50); H (2.77, -0.94, 1.43); Si (0.81, -4.05, -0.82); O (0.47, -3.05, -2.06); H (0.29, -2.11, -1.89); Si (-1.99, 0.54, 0.21); O (-2.35, -0.09, 1.69); H (-3.25, -0.41, 1.82); Si (0.34, 0.42, -0.02); O (0.81, -0.18, -1.48); H (1.38, 0.35, 2.92); Si (1.37, -0.62, 1.80); O (0.57, 2.08, -0.01); H (2.42, 2.52, 0.26)